## Bond dissociation enthalpies (calculated, isolated molecules, 298.15 K, ±0.5 kcal/mol)

### CCCC(N)(O)OC

| bond | radicals formed | bond dissociation enthalpy (kcal/mol) |
| --- | --- | --- |
| O-H | CCCC(N)([O])OC + hydrogen atom, [H] | 106.1 |
| N-H | CCCC([NH])(O)OC + hydrogen atom, [H] | 104.5 |
| C-H | [CH2]CCC(N)(O)OC + hydrogen atom, [H] | 101.8 |
| C-H | CC[CH]C(N)(O)OC + hydrogen atom, [H] | 101.2 |
| C-O | CCC[C](N)OC + hydroxyl radical, [OH] | 100.6 |
| C-H | C[CH]CC(N)(O)OC + hydrogen atom, [H] | 98.5 |
| C-H | [CH2]OC(N)(O)CCC + hydrogen atom, [H] | 97.3 |
| C-N | CCC[C](O)OC + amino radical, [NH2] | 91.0 |
| C-O | CCC[C](N)O + methoxy radical, C[O] | 90.9 |
| C-C | ethyl radical, [CH2]C + [CH2]C(N)(O)OC | 89.6 |
| C-C | methyl radical, [CH3] + [CH2]CC(N)(O)OC | 89.1 |
| C-C | [CH2]CC + CO[C](N)O | 87.2 |
| C-O | CCCC(N)([O])O + methyl radical, [CH3] | 84.0 |

### C#Cc1cccc2ccc(F)cc12

| bond | radicals formed | bond dissociation enthalpy (kcal/mol) |
| --- | --- | --- |
| C-C | [C]#C + Fc1ccc2ccc[c]c2c1 | 140.8 |
| C-H | [C]#Cc1cccc2ccc(F)cc12 + hydrogen atom, [H] | 129.3 |
| C-F | C#Cc1cccc2cc[c]cc12 + fluorine atom, [F] | 126.5 |
| C-H | C#Cc1cccc2ccc(F)[c]c12 + hydrogen atom, [H] | 116.6 |
| C-H | C#Cc1cccc2c[c]c(F)cc12 + hydrogen atom, [H] | 115.3 |
| C-H | C#Cc1[c]ccc2ccc(F)cc12 + hydrogen atom, [H] | 114.0 |
| C-H | C#Cc1cccc2[c]cc(F)cc12 + hydrogen atom, [H] | 113.6 |
| C-H | C#Cc1cc[c]c2ccc(F)cc12 + hydrogen atom, [H] | 113.3 |
| C-H | C#Cc1c[c]cc2ccc(F)cc12 + hydrogen atom, [H] | 113.3 |

### CC(=O)Nc1cc2cccc(C3CC3)c2[nH]1

| bond | radicals formed | bond dissociation enthalpy (kcal/mol) |
| --- | --- | --- |
| C-H | CC(=O)Nc1[c]c2cccc(C3CC3)c2[nH]1 + hydrogen atom, [H] | 120.2 |
| C-N | CC([NH])=O + [c]1cc2cccc(C3CC3)c2[nH]1 | 119.3 |
| C-C | CC(=O)Nc1cc2ccc[c]c2[nH]1 + [CH]1CC1 | 114.1 |
| C-H | CC(=O)Nc1cc2cc[c]c(C3CC3)c2[nH]1 + hydrogen atom, [H] | 113.2 |
| C-H | CC(=O)Nc1cc2[c]ccc(C3CC3)c2[nH]1 + hydrogen atom, [H] | 113.1 |
| C-H | CC(=O)Nc1cc2c[c]cc(C3CC3)c2[nH]1 + hydrogen atom, [H] | 112.7 |
| C-H | CC(=O)Nc1cc2cccc(C3[CH]C3)c2[nH]1 + hydrogen atom, [H] | 109.0 |
| C-H | [CH2]C(=O)Nc1cc2cccc(C3CC3)c2[nH]1 + hydrogen atom, [H] | 97.4 |
| C-H | CC(=O)Nc1cc2cccc([C]3CC3)c2[nH]1 + hydrogen atom, [H] | 96.2 |
| C-C | methyl radical, [CH3] + O=[C]Nc1cc2cccc(C3CC3)c2[nH]1 | 90.4 |
| N-H | CC(=O)NC1=Cc2cccc(C3CC3)c2[N]1 + hydrogen atom, [H] | 89.1 |
| N-H | CC(=O)[N]c1cc2cccc(C3CC3)c2[nH]1 + hydrogen atom, [H] | 83.6 |
| C-N | acetyl radical, C[C]=O + [NH]c1cc2cccc(C3CC3)c2[nH]1 | 75.5 |

### O=C(O)CC=CCC(F)(F)F

| bond | radicals formed | bond dissociation enthalpy (kcal/mol) |
| --- | --- | --- |
| C-F | O=C(O)CC=CC[C](F)F + fluorine atom, [F] | 127.9 |
| C-H | O=C(O)CC=[C]CC(F)(F)F + hydrogen atom, [H] | 110.4 |
| O-H | [O]C(=O)CC=CCC(F)(F)F + hydrogen atom, [H] | 110.2 |
| C-H | O=C(O)C[C]=CCC(F)(F)F + hydrogen atom, [H] | 110.1 |
| C-O | O=[C]CC=CCC(F)(F)F + hydroxyl radical, [OH] | 109.4 |
| C-C | [CH]=CCC(=O)O + [CH2]C(F)(F)F | 104.3 |
| C-C | [CH2]C(=O)O + [CH]=CCC(F)(F)F | 97.6 |
| C-H | O=C(O)CC=C[CH]C(F)(F)F + hydrogen atom, [H] | 90.0 |
| C-C | [CH2]C=CCC(=O)O + F[C](F)F | 86.7 |
| C-H | O=C(O)[CH]C=CCC(F)(F)F + hydrogen atom, [H] | 83.0 |
| C-C | O=[C]O + [CH2]C=CCC(F)(F)F | 78.0 |

### O=Cc1cscc1S

| bond | radicals formed | bond dissociation enthalpy (kcal/mol) |
| --- | --- | --- |
| C-H | O=Cc1cs[c]c1S + hydrogen atom, [H] | 118.8 |
| C-H | O=Cc1[c]scc1S + hydrogen atom, [H] | 118.2 |
| C-C | formyl radical, [CH]=O + Sc1[c]csc1 | 103.5 |
| C-S | O=Cc1[c]csc1 + sulfanyl radical, [SH] | 92.0 |
| C-H | O=[C]c1cscc1S + hydrogen atom, [H] | 91.2 |
| S-H | O=Cc1cscc1[S] + hydrogen atom, [H] | 80.9 |

### COCOC(=O)C(O)C#N

| bond | radicals formed | bond dissociation enthalpy (kcal/mol) |
| --- | --- | --- |
| O-H | COCOC(=O)C([O])C#N + hydrogen atom, [H] | 112.4 |
| C-O | COC[O] + N#CC(O)[C]=O | 99.9 |
| C-H | CO[CH]OC(=O)C(O)C#N + hydrogen atom, [H] | 99.0 |
| C-H | [CH2]OCOC(=O)C(O)C#N + hydrogen atom, [H] | 98.9 |
| C-C | COCOC(=O)[CH]O + [C]#N | 98.4 |
| C-O | [CH2]OC + N#CC(O)C([O])=O | 95.4 |
| C-O | methoxy radical, C[O] + [CH2]OC(=O)C(O)C#N | 90.3 |
| C-O | methyl radical, [CH3] + N#CC(O)C(=O)OC[O] | 83.7 |
| C-O | COCOC(=O)[CH]C#N + hydroxyl radical, [OH] | 82.5 |
| C-H | COCOC(=O)[C](O)C#N + hydrogen atom, [H] | 82.3 |
| C-C | COCO[C]=O + N#C[CH]O | 76.8 |

### C#CCC=NCS(C)(=O)=O

| bond | radicals formed | bond dissociation enthalpy (kcal/mol) |
| --- | --- | --- |
| C-H | [C]#CCC=NCS(C)(=O)=O + hydrogen atom, [H] | 133.7 |
| C-C | [C]#C + [CH2]C=NCS(C)(=O)=O | 112.6 |
| C-H | C#CCC=NCS([CH2])(=O)=O + hydrogen atom, [H] | 104.6 |
| C-H | C#CC[C]=NCS(C)(=O)=O + hydrogen atom, [H] | 100.1 |
| C-H | C#CCC=N[CH]S(C)(=O)=O + hydrogen atom, [H] | 92.3 |
| C-C | C#C[CH2] + [CH]=NCS(C)(=O)=O | 80.9 |
| C-H | C#C[CH]C=NCS(C)(=O)=O + hydrogen atom, [H] | 80.7 |
| C-N | C#CCC=[N] + [CH2]S(C)(=O)=O | 78.4 |
| C-S | C#CCC=NC[S](=O)=O + methyl radical, [CH3] | 73.0 |
| C-S | C#CCC=N[CH2] + C[S](=O)=O | 60.1 |

### OCc1ccc(Cc2ccccc2)s1

| bond | radicals formed | bond dissociation enthalpy (kcal/mol) |
| --- | --- | --- |
| C-H | OCc1c[c]c(Cc2ccccc2)s1 + hydrogen atom, [H] | 115.4 |
| C-H | OCc1[c]cc(Cc2ccccc2)s1 + hydrogen atom, [H] | 115.1 |
| C-H | OCc1ccc(Cc2cc[c]cc2)s1 + hydrogen atom, [H] | 112.9 |
| C-H | OCc1ccc(Cc2[c]cccc2)s1 + hydrogen atom, [H] | 112.8 |
| C-H | OCc1ccc(Cc2c[c]ccc2)s1 + hydrogen atom, [H] | 112.6 |
| O-H | [O]Cc1ccc(Cc2ccccc2)s1 + hydrogen atom, [H] | 106.4 |
| C-C | [CH2]O + [c]1ccc(Cc2ccccc2)s1 | 104.1 |
| C-C | OCc1cc[c]s1 + benzyl radical, [CH2]c1ccccc1 | 95.5 |
| C-C | [CH2]c1ccc(CO)s1 + phenyl radical, [c]1ccccc1 | 87.7 |
| C-H | O[CH]c1ccc(Cc2ccccc2)s1 + hydrogen atom, [H] | 82.8 |
| C-H | OCc1ccc([CH]c2ccccc2)s1 + hydrogen atom, [H] | 80.3 |
| C-O | hydroxyl radical, [OH] + [CH2]c1ccc(Cc2ccccc2)s1 | 78.3 |